Calculated effects of one substituent (gas phase, 298.15 K, ±3 kJ/mol)

**Bond dissociation enthalpy**

substituent	molecule	product	bond dissociation enthalpy (kJ/mol)
methyl	CCNC(=O)c1cccc(C(C)=O)c1	CC[N]C(=O)c1cccc(C(C)=O)c1 + [H]	445.4
methylthio	CSCNC(=O)c1cccc(C(C)=O)c1	CSC[N]C(=O)c1cccc(C(C)=O)c1 + [H]	445.7
methoxy	COCNC(=O)c1cccc(C(C)=O)c1	COC[N]C(=O)c1cccc(C(C)=O)c1 + [H]	449.9
methylsulfonyl	CC(=O)c1cccc(C(=O)NCS(C)(=O)=O)c1	CC(=O)c1cccc(C(=O)[N]CS(C)(=O)=O)c1 + [H]	454.9
chloro	CC(=O)c1cccc(C(=O)NCCl)c1	CC(=O)c1cccc(C(=O)[N]CCl)c1 + [H]	455.5

substituent	molecule	product	bond dissociation enthalpy (kJ/mol)
nitro	N#CCC(O)C(=O)C[N+](=O)[O-]	N#CC[C](O)C(=O)C[N+](=O)[O-] + [H]	332.1
4-chlorophenyl	N#CCC(O)C(=O)Cc1ccc(Cl)cc1	N#CC[C](O)C(=O)Cc1ccc(Cl)cc1 + [H]	338.1
4-methoxyphenyl	COc1ccc(CC(=O)C(O)CC#N)cc1	COc1ccc(CC(=O)[C](O)CC#N)cc1 + [H]	338.1
H	CC(=O)C(O)CC#N	CC(=O)[C](O)CC#N + [H]	343.0
allyl	C=CCCC(=O)C(O)CC#N	C=CCCC(=O)[C](O)CC#N + [H]	346.7

**Hydrogenation of the C=O bond with [H][H]**

substituent	molecule	product	reaction enthalpy (kJ/mol)
4-chlorophenyl	CN(C)CC(=O)CC(O)c1ccc(Cl)cc1	CN(C)CC(O)CC(O)c1ccc(Cl)cc1	-71.8
H	CN(C)CC(=O)CCO	CN(C)CC(O)CCO	-67.3
hydroxy	CN(C)CC(=O)CC(O)O	CN(C)CC(O)CC(O)O	-66.3
trifluoromethoxy	CN(C)CC(=O)CC(O)OC(F)(F)F	CN(C)CC(O)CC(O)OC(F)(F)F	-64.7
methylthio	CSC(O)CC(=O)CN(C)C	CSC(O)CC(O)CN(C)C	-60.8